Reaction energies, calculated (isolated molecules, 298.15 K, machine-learned potential, ±1.7 kJ/mol):

| reaction | reaction enthalpy (kJ/mol) |
| --- | --- |
| [SiH3]C=CBr + Cl → [SiH3]C=CCl + Br | 4 |
| [SiH3]C=CBr + O → OC([SiH3])CBr | -30 |